# Computed tautomeric equilibria (gas phase, 298.15 K, from a machine-learned potential, ±4 kJ/mol)

tautomer A                       tautomer B                       ΔH (A to B) (kJ/mol)  ΔG (A to B) (kJ/mol)
O=C(NCC(O)OC(F)(F)F)c1nccn1COCO  OCOCn1ccnc1C(O)=NCC(O)OC(F)(F)F  52.7                  52.9